Geometry, calculated (gas phase, Å, at the energy minimum)

26
C9H13NO3
C 2.3423 1.4816 0.2229
C 4.4206 1.3210 0.8920
N 0.5695 -0.3805 1.6412
H 1.3601 0.1377 2.0117
C 1.1158 0.9501 -0.4140
H 4.5898 3.2963 1.7765
H -1.9125 -1.0270 1.2667
H -5.0072 -0.4690 -1.9560
H -3.0381 -2.8514 -0.1085
H 5.3489 0.7920 0.9972
H -3.8397 -1.5418 -2.7589
C -2.5088 -1.9997 -0.5544
C -1.4610 -1.5212 0.4077
C 4.0053 2.5551 1.2620
H 0.4355 1.7739 -0.6297
C 0.3691 -0.0553 0.4335
O -0.6249 -0.5969 -0.2904
H -2.0331 -2.3422 -1.4810
H -0.8584 -2.3546 0.7689
O -3.4078 -0.9513 -0.8225
C 2.6444 2.6590 0.8259
H 1.3530 0.4790 -1.3684
H 1.9795 3.4967 0.9403
H -4.9250 -2.1870 -1.5076
O 3.4225 0.6490 0.2576
C -4.3399 -1.3133 -1.8129

Structure: COCCOC(=N)Cc1ccco1

31
C13H17N
C 0.8701 -0.8949 0.3783
C -0.7090 0.3382 -2.8809
H -1.3739 -0.4808 -3.1698
C 1.8432 -1.9729 0.7928
H -0.3137 0.0024 3.3772
N -1.8765 2.0500 -0.8599
C 0.2524 -0.0618 1.3171
C 0.5927 -0.1429 2.7868
H 1.2597 0.6885 3.0353
C 2.4091 -1.7436 2.1877
H 2.6470 -2.0394 0.0574
C -0.9912 1.0419 -0.4651
H -2.5185 2.3151 -0.1313
H 0.5539 -2.2694 3.1294
C -0.3743 0.2142 -1.4138
H 1.6501 -1.3916 4.1863
C -1.3887 1.6665 -3.1908
H 1.3304 -2.9402 0.7778
H -0.6652 2.4813 -3.1320
H 0.1995 0.2248 -3.4741
H -3.0095 2.8538 -2.3934
C 1.2773 -1.4499 3.1633
C -0.6659 0.8888 0.8824
H 3.0974 -0.8938 2.1713
C -2.4850 1.9253 -2.1723
C 0.5423 -0.7297 -0.9660
H -3.2155 1.1056 -2.2128
H -1.1367 1.5403 1.6117
H 2.9808 -2.6159 2.5064
H -1.8052 1.6578 -4.1978
H 1.0227 -1.3676 -1.7014

Structure: c1c2c(cc3c1CCCN3)CCCC2

10
C4H2Br2N2
N 0.2547 -1.4310 0.4080
C -0.4992 -1.2545 -0.6674
H -0.7045 1.9401 -1.0795
C 0.3732 0.9374 0.4984
C -0.4197 0.9947 -0.6379
C 0.6939 -0.3172 0.9953
N -0.8650 -0.1129 -1.2323
Br 0.9880 2.4993 1.3340
Br -1.1329 -2.8220 -1.4941
H 1.3114 -0.4339 1.8755

Structure: Brc1cnc(Br)nc1